A distorted molecule: computed positions (Å) and forces (kcal/mol/Å, ±0.2); atoms in the order of the SMILES, hydrogens last

CP(C)(=O)CC(F)F

Energy above the relaxed shape: 46.7 kcal/mol

atom x y z Fx Fy Fz
C1 0.101 0.117 -2.214 40.3 -101.8 62.1
P2 -0.270 0.603 -0.371 97.3 -32.5 -82.5
C3 1.373 1.278 0.158 -104.2 -0.7 -28.3
O4 -1.378 1.531 -0.245 -28.7 9.7 14.2
C5 -0.341 -1.029 0.382 -95.1 -3.7 -13.4
C6 -0.972 -0.797 1.797 60.9 -30.3 -48.6
F7 -1.090 -2.080 2.263 -12.6 26.2 24.9
F8 -0.010 -0.084 2.482 -5.8 -17.1 14.1
H9 0.280 0.973 -2.742 8.1 46.2 -36.5
H10 1.104 -0.710 -2.365 -62.4 61.8 18.6
H11 -0.718 -0.502 -2.582 -4.2 11.0 -3.7
H12 1.513 2.100 -0.445 14.6 45.2 -22.9
H13 2.105 0.612 0.140 71.9 -68.0 -12.0
H14 1.161 1.479 1.128 -4.6 31.0 68.9
H15 0.549 -1.624 0.434 14.0 4.1 4.8
H16 -1.100 -1.658 -0.305 32.7 31.3 38.8
H17 -1.825 -0.149 1.844 -22.3 -12.3 1.4